Bond strengths of C=CC(C)NC=CC(=O)O, computed (isolated molecules, 298.15 K, some bonds left out, ±0.02 eV)

bond: radicals formed | bond dissociation enthalpy (eV)
C-N: C=C[CH]C + [NH]C=CC(=O)O | 2.786
C-C: C=C[CH]NC=CC(=O)O + methyl radical, [CH3] | 2.933
C-H: C=C[C](C)NC=CC(=O)O + hydrogen atom, [H] | 3.316
N-H: C=CC(C)[N]C=CC(=O)O + hydrogen atom, [H] | 4.022
C-H: [CH2]C(C=C)NC=CC(=O)O + hydrogen atom, [H] | 4.444
C-H: C=[C]C(C)NC=CC(=O)O + hydrogen atom, [H] | 4.758
C-O: C=CC(C)NC=C[C]=O + hydroxyl radical, [OH] | 4.774
O-H: C=CC(C)NC=CC([O])=O + hydrogen atom, [H] | 4.780
C-H: C=CC(C)N[C]=CC(=O)O + hydrogen atom, [H] | 4.782
C-N: C=CC(C)[NH] + [CH]=CC(=O)O | 4.795
C-H: [CH]=CC(C)NC=CC(=O)O + hydrogen atom, [H] | 4.828
C-C: [CH]=CNC(C)C=C + O=[C]O | 4.990
C-H: C=CC(C)NC=[C]C(=O)O + hydrogen atom, [H] | 5.067